## Calculated heats of reaction (isolated molecules, 298.15 K, ±0.8 kcal/mol)

| reaction | type | heat of reaction (kcal/mol) | ΔG (kcal/mol) | log10 K |
| --- | --- | --- | --- | --- |
| CC(=O)OCNc1ccc([N+](=O)[O-])c(CO)c1 + O (water) = CC(=O)OCNc1cccc(CO)c1 + O[N+](=O)[O-] (nitric acid) | reverse of the nitration of the aromatic ring with nitric acid | 31.4 | 28.9 | -21.2 |
| CC(=O)OCNc1cccc(C(O)Cl)c1 + Cl (hydrogen chloride) = CC(=O)OCNc1cccc(CO)c1 + ClCl (chlorine) | reverse of the chlorination of a saturated carbon | 32.9 | 31.8 | -23.3 |
| CC(=O)OCNc1cccc(C)c1 + CO (methanol) = CC(=O)OCNc1cccc(CO)c1 + C (methane) | reverse of the exchange of groups with methane | -4.9 | -2.4 | 1.8 |
| CC(=O)OCNc1ccc(Cl)c(CO)c1 + Cl (hydrogen chloride) = CC(=O)OCNc1cccc(CO)c1 + ClCl (chlorine) | reverse of the chlorination of the aromatic ring | 29.3 | 28.4 | -20.8 |